**Bonds broken and formed, computed (isolated molecules, 298.15 K, bond dissociation enthalpies in kJ/mol, ±1.8 kJ/mol)**

BrCCCBr + hydrogen sulfide (S) → SCCCBr + hydrogen bromide (Br)
Broken: C-Br in BrCCCBr 300.1, S-H in hydrogen sulfide (S) 380.5
Formed: C-S in SCCCBr 316.2, Br-H in hydrogen bromide (Br) 364.7
ΔH = 680.6 - 680.9 = -0.3 kJ/mol